# Reaction enthalpies from bond strengths, calculated (gas phase, 298.15 K, bond dissociation enthalpies in kJ/mol, ±2 kJ/mol)

CC(=O)OC=CP + hydrogen fluoride (F) -> fluoromethane (CF) + O=COC=CP; broken C-C in CC(=O)OC=CP 397.1, F-H in hydrogen fluoride (F) 570.3; formed C-F in fluoromethane (CF) 461.5, C-H in O=COC=CP 414.5; ΔH 967.4 - 876.0 = 91.4 kJ/mol

COC=COC(F)(F)F + hydrogen sulfide (S) -> COC=CS + OC(F)(F)F; broken C-O in COC=COC(F)(F)F 443.2, S-H in hydrogen sulfide (S) 380.5; formed C-S in COC=CS 362.5, O-H in OC(F)(F)F 500.1; ΔH 823.7 - 862.6 = -38.9 kJ/mol